**Geometry, calculated (isolated molecules, Å, at the energy minimum)**

**C[S@](=O)/C=C/C=C\C=C/CC#N, C9H11NOS**

23
C[S@](=O)/C=C/C=C\C=C/CC#N
H 1.63 -1.14 2.74
O 3.36 1.43 0.92
C -1.55 0.08 -2.63
C -0.97 -0.93 -0.43
H 2.01 2.00 3.29
H -0.42 -1.77 1.40
H -2.55 -1.40 -3.82
H 3.74 2.06 3.75
H -1.84 -1.57 -0.45
C 1.83 -0.44 1.94
C 2.90 1.41 3.52
H 0.07 0.66 -1.48
C -0.15 -1.05 0.64
C -2.75 -0.77 -2.94
C -3.93 0.05 -3.25
C -0.78 -0.02 -1.54
C 1.07 -0.30 0.85
H 1.40 0.42 0.11
H -1.30 0.82 -3.38
H -3.00 -1.44 -2.12
H 2.71 0.73 4.34
S 3.35 0.48 2.05
N -4.84 0.70 -3.49

Rotational constants (GHz): 2.583, 0.216, 0.211

**C[S@](=O)\C=C/C=C\C=C/CC#N, C9H11NOS**

23
C[S@](=O)\C=C/C=C\C=C/CC#N
C 3.65 -2.04 -2.15
H 4.42 -1.79 -2.88
H -0.32 -1.89 -0.01
C -0.74 0.80 0.11
C -2.38 0.89 1.98
C -1.56 0.22 1.15
H 3.61 -3.12 -2.00
C -2.62 2.37 1.97
C -2.34 2.97 3.28
C 0.08 0.12 -0.73
H 1.12 -3.12 -1.41
S 2.09 -1.47 -2.84
H -2.93 0.34 2.73
H -0.78 1.87 -0.02
C 1.09 -2.04 -1.50
O 2.17 0.01 -2.87
H -1.51 -0.85 1.30
H 0.65 0.68 -1.46
H -2.02 2.89 1.22
H 3.82 -1.52 -1.21
C 0.27 -1.31 -0.72
N -2.11 3.41 4.32
H -3.67 2.58 1.74

Rotational constants (GHz): 2.614, 0.223, 0.219

**O=C(F)CC1CCC1, C6H9FO**

17
O=C(F)CC1CCC1
H -0.46 -0.49 2.20
C 0.36 -0.05 0.24
C 0.10 0.54 -1.16
H -0.97 0.53 -1.39
H 1.28 -2.11 -0.04
H 0.50 1.52 -1.38
F -1.84 1.64 2.66
C -0.69 0.11 1.31
C -0.84 1.52 1.76
H 0.39 -1.13 -2.67
H -0.43 -1.96 -0.46
H 1.86 -0.52 -1.89
C 0.52 -1.44 -0.43
C 0.80 -0.70 -1.76
O -0.22 2.48 1.44
H 1.32 0.30 0.61
H -1.67 -0.23 0.96

Rotational constants (GHz): 5.266, 1.082, 0.970